# Bond strengths of ON=CN1CCC1S, computed (gas phase, 298.15 K, from a machine-learned potential, ±1.9 kJ/mol)

bond: radicals formed; bond dissociation enthalpy (kJ/mol)
N-O: hydroxyl radical, [OH] + [N]=CN1CCC1S; 263
C-N: [CH]=NO + SC1CC[N]1; 399
C-S: ON=CN1[CH]CC1 + sulfanyl radical, [SH]; 296
O-H: [O]N=CN1CCC1S + hydrogen atom, [H]; 365
C-H: ON=[C]N1CCC1S + hydrogen atom, [H]; 443
C-H: ON=CN1[CH]CC1S + hydrogen atom, [H]; 394
C-H: ON=CN1C[CH]C1S + hydrogen atom, [H]; 426
C-H: ON=CN1CC[C]1S + hydrogen atom, [H]; 375
S-H: ON=CN1CCC1[S] + hydrogen atom, [H]; 368